## Enthalpies of homolysis (calculated, isolated molecules, 298.15 K, ±2 kJ/mol)

### C#CCC(=O)OCCN

bond,radicals formed,enthalpy of homolysis (kJ/mol)
C-H,[C]#CCC(=O)OCCN + [H] (hydrogen atom),560
C-C,[C]#C + [CH2]C(=O)OCCN,497
N-H,C#CCC(=O)OCC[NH] + [H] (hydrogen atom),423
C-O,C#CC[C]=O + NCC[O],418
C-H,C#CCC(=O)O[CH]CN + [H] (hydrogen atom),412
C-O,C#CCC([O])=O + [CH2]CN,380
C-H,C#CCC(=O)OC[CH]N + [H] (hydrogen atom),373
C-N,C#CCC(=O)OC[CH2] + [NH2] (amino radical),364
C-H,C#C[CH]C(=O)OCCN + [H] (hydrogen atom),361
C-C,C#CCC(=O)O[CH2] + [CH2]N,349
C-C,C#C[CH2] + NCCO[C]=O,333

### C#CCC(=O)OCCO

bond,radicals formed,enthalpy of homolysis (kJ/mol)
C-H,[C]#CCC(=O)OCCO + [H] (hydrogen atom),560
C-C,[C]#C + [CH2]C(=O)OCCO,497
O-H,C#CCC(=O)OCC[O] + [H] (hydrogen atom),447
C-O,C#CC[C]=O + [O]CCO,418
C-H,C#CCC(=O)O[CH]CO + [H] (hydrogen atom),416
C-O,C#CCC(=O)OC[CH2] + [OH] (hydroxyl radical),401
C-H,C#CCC(=O)OC[CH]O + [H] (hydrogen atom),383
C-O,C#CCC([O])=O + [CH2]CO,380
C-C,C#CCC(=O)O[CH2] + [CH2]O,367
C-H,C#C[CH]C(=O)OCCO + [H] (hydrogen atom),358
C-C,C#C[CH2] + O=[C]OCCO,335

### C#CCC(=O)OCN

bond,radicals formed,enthalpy of homolysis (kJ/mol)
C-H,[C]#CCC(=O)OCN + [H] (hydrogen atom),559
C-C,[C]#C + [CH2]C(=O)OCN,496
N-H,C#CCC(=O)OC[NH] + [H] (hydrogen atom),433
C-O,C#CC[C]=O + NC[O],414
C-H,C#CCC(=O)O[CH]N + [H] (hydrogen atom),405
C-N,C#CCC(=O)O[CH2] + [NH2] (amino radical),380
C-O,C#CCC([O])=O + [CH2]N,366
C-H,C#C[CH]C(=O)OCN + [H] (hydrogen atom),357
C-C,C#C[CH2] + NCO[C]=O,328

### C#CCC(=O)OCO

bond,radicals formed,enthalpy of homolysis (kJ/mol)
C-H,[C]#CCC(=O)OCO + [H] (hydrogen atom),560
C-C,[C]#C + [CH2]C(=O)OCO,496
O-H,C#CCC(=O)OC[O] + [H] (hydrogen atom),450
C-O,C#CCC(=O)O[CH2] + [OH] (hydroxyl radical),422
C-O,C#CC[C]=O + [O]CO,414
C-H,C#CCC(=O)O[CH]O + [H] (hydrogen atom),412
C-O,C#CCC([O])=O + [CH2]O,390
C-H,C#C[CH]C(=O)OCO + [H] (hydrogen atom),358
C-C,C#C[CH2] + O=[C]OCO,338

### C#CCC(=O)OCOC

bond,radicals formed,enthalpy of homolysis (kJ/mol)
C-H,[C]#CCC(=O)OCOC + [H] (hydrogen atom),558
C-C,[C]#C + [CH2]C(=O)OCOC,497
C-H,C#CCC(=O)O[CH]OC + [H] (hydrogen atom),410
C-H,C#CCC(=O)OCO[CH2] + [H] (hydrogen atom),407
C-O,C#CC[C]=O + COC[O],402
C-O,C#CCC([O])=O + [CH2]OC,375
C-O,C#CCC(=O)O[CH2] + C[O] (methoxy radical),371
C-H,C#C[CH]C(=O)OCOC + [H] (hydrogen atom),357
C-O,C#CCC(=O)OC[O] + [CH3] (methyl radical),345
C-C,C#C[CH2] + COCO[C]=O,327

### C#CCC(=O)OCSC

bond,radicals formed,enthalpy of homolysis (kJ/mol)
C-H,[C]#CCC(=O)OCSC + [H] (hydrogen atom),560
C-C,[C]#C + [CH2]C(=O)OCSC,497
C-O,C#CC[C]=O + CSC[O],406
C-H,C#CCC(=O)OCS[CH2] + [H] (hydrogen atom),397
C-H,C#CCC(=O)O[CH]SC + [H] (hydrogen atom),396
C-H,C#C[CH]C(=O)OCSC + [H] (hydrogen atom),359
C-O,C#CCC([O])=O + [CH2]SC,340
C-C,C#C[CH2] + CSCO[C]=O,333
C-S,C#CCC(=O)OC[S] + [CH3] (methyl radical),309
C-S,C#CCC(=O)O[CH2] + C[S],303